# Conformers (calculated, isolated molecules, atoms numbered as in the SMILES, hydrogens last, from a machine-learned potential, ±0.004 eV)

## O=C(O)N(CCl)c1ccccc1

conformer  shape                                                                   energy above the lowest (eV)
1          O1-C2-O3-H13 0°; O1-C2-N4-C5 7°; C2-N4-C5-Cl6 89°; C2-N4-C7-C8 115°     0.000
2          O1-C2-O3-H13 -1°; O1-C2-N4-C5 6°; C2-N4-C5-Cl6 82°; C2-N4-C7-C8 59°     0.008
3          O1-C2-O3-H13 1°; O1-C2-N4-C5 -173°; C2-N4-C5-Cl6 80°; C2-N4-C7-C8 46°   0.016
4          O1-C2-O3-H13 -179°; O1-C2-N4-C5 7°; C2-N4-C5-Cl6 90°; C2-N4-C7-C8 110°  0.150

## CC(C)OB(O)CCc1cnnc(C(F)F)n1

conformer  shape                                                                                      energy above the lowest (eV)
1          C1-C2-O4-B5 151°; C2-O4-B5-O6 4°; O4-B5-O6-H25 -177°; O4-B5-C7-C8 35°; B5-C7-C8-C9 58°     0.000
2          C1-C2-O4-B5 153°; C2-O4-B5-O6 -1°; O4-B5-O6-H25 -180°; O4-B5-C7-C8 -9°; B5-C7-C8-C9 -179°  0.001
3          C1-C2-O4-B5 -84°; C2-O4-B5-O6 -6°; O4-B5-O6-H25 -1°; O4-B5-C7-C8 -9°; B5-C7-C8-C9 -54°     0.051
4          C1-C2-O4-B5 -82°; C2-O4-B5-O6 -2°; O4-B5-O6-H25 0°; O4-B5-C7-C8 -48°; B5-C7-C8-C9 56°      0.111
5          C1-C2-O4-B5 -11°; C2-O4-B5-O6 18°; O4-B5-O6-H25 -5°; O4-B5-C7-C8 145°; B5-C7-C8-C9 -58°    0.162

## CC(C)(C)[C@@H]1CC[C@@H](NO[Si](C)(C)C)[C@@H](CO)N1

conformer  shape                                                                                                                                                                                                energy above the lowest (eV)
1          C1-C2-C5-C6 65°; C7-C8-N9-O10 175°; C8-N9-O10-Si11 123°; N9-O10-Si11-C12 -178°; C8-C15-C16-O17 172°; C2 on C5 equatorial; N9 on C8 equatorial; C16 on C15 axial; hydrogen bond O17-H···N18 2.08 Å    0.000
2          C1-C2-C5-C6 -174°; C7-C8-N9-O10 62°; C8-N9-O10-Si11 -138°; N9-O10-Si11-C12 -179°; C8-C15-C16-O17 175°; C2 on C5 equatorial; N9 on C8 equatorial; C16 on C15 axial; hydrogen bond O17-H···N18 2.09 Å  0.070
3          C1-C2-C5-C6 -169°; C7-C8-N9-O10 -76°; C8-N9-O10-Si11 140°; N9-O10-Si11-C12 -61°; C8-C15-C16-O17 -85°; C2 on C5 equatorial; N9 on C8 equatorial; C16 on C15 axial                                     0.172
4          C1-C2-C5-C6 -50°; C7-C8-N9-O10 -171°; C8-N9-O10-Si11 124°; N9-O10-Si11-C12 -179°; C8-C15-C16-O17 -63°; C2 on C5 equatorial; N9 on C8 equatorial; C16 on C15 axial; hydrogen bond N9-H···O17 2.08 Å   0.176

## CC(C)(C)[C@@H]1CC[C@H](NO[Si](C)(C)C)[C@@H](CO)N1

conformer  shape                                                                                                                                                                                         energy above the lowest (eV)
1          C1-C2-C5-C6 -56°; C7-C8-N9-O10 -76°; C8-N9-O10-Si11 141°; N9-O10-Si11-C12 -59°; C8-C15-C16-O17 174°; C2 on C5 equatorial; N9 on C8 axial; C16 on C15 axial; hydrogen bond O17-H···N18 2.07 Å  0.000
2          C1-C2-C5-C6 -180°; C7-C8-N9-O10 172°; C8-N9-O10-Si11 -125°; N9-O10-Si11-C12 179°; C8-C15-C16-O17 180°; C2 on C5 equatorial; N9 on C8 axial; C16 on C15 axial                                  0.011
3          C1-C2-C5-C6 59°; C7-C8-N9-O10 172°; C8-N9-O10-Si11 -122°; N9-O10-Si11-C12 178°; C8-C15-C16-O17 -61°; C2 on C5 equatorial; N9 on C8 axial; C16 on C15 axial                                    0.059
4          C1-C2-C5-C6 -51°; C7-C8-N9-O10 75°; C8-N9-O10-Si11 -139°; N9-O10-Si11-C12 61°; C8-C15-C16-O17 -179°; hydrogen bond O17-H···N18 2.21 Å                                                         0.092
5          C1-C2-C5-C6 -52°; C7-C8-N9-O10 -175°; C8-N9-O10-Si11 -123°; N9-O10-Si11-C12 -62°; C8-C15-C16-O17 177°; hydrogen bond O17-H···N18 2.14 Å                                                       0.119